# Conformers (calculated, isolated molecules, atoms numbered as in the SMILES, hydrogens last, machine-learned potential, ±0.4 kJ/mol)

## NC(=O)[C@H]1[C@H]2CCCN[C@@H]2[C@H]1OC(F)(F)F

| conformer | shape | relative energy (kJ/mol) |
| --- | --- | --- |
| 1 | H17-N1-C2-O3 -165°; N1-C2-C4-C5 166°; C10-C11-O12-C13 -164°; C11-O12-C13-F14 -175°; C4 on C5 equatorial; C11 on C10 equatorial | 0.00 |
| 2 | H17-N1-C2-O3 178°; N1-C2-C4-C5 -121°; C10-C11-O12-C13 -82°; C11-O12-C13-F14 58°; C4 on C5 equatorial; C11 on C10 equatorial; hydrogen bond N1-H···O12 2.01 Å | 0.81 |
| 3 | H17-N1-C2-O3 -11°; N1-C2-C4-C5 166°; C10-C11-O12-C13 -163°; C11-O12-C13-F14 -55°; C4 on C5 equatorial; C11 on C10 equatorial | 5.58 |
| 4 | H17-N1-C2-O3 3°; N1-C2-C4-C5 -118°; C10-C11-O12-C13 -100°; C11-O12-C13-F14 56°; C4 on C5 equatorial; C11 on C10 equatorial; hydrogen bond N1-H···O12 2.00 Å | 9.50 |

## NC(=O)[C@H]1[C@H]2CCCN[C@@H]2[C@@H]1OC(F)(F)F

| conformer | shape | relative energy (kJ/mol) |
| --- | --- | --- |
| 1 | H17-N1-C2-O3 0°; N1-C2-C4-C5 95°; C10-C11-O12-C13 99°; C11-O12-C13-F14 -172°; C4 on C5 equatorial; C11 on C10 equatorial | 0.00 |
| 2 | H17-N1-C2-O3 -3°; N1-C2-C4-C5 98°; C10-C11-O12-C13 104°; C11-O12-C13-F14 -57°; C4 on C5 equatorial; C11 on C10 equatorial | 2.15 |
| 3 | H17-N1-C2-O3 -6°; N1-C2-C4-C5 147°; C10-C11-O12-C13 170°; C11-O12-C13-F14 -64°; C4 on C5 equatorial; C11 on C10 equatorial | 4.26 |
| 4 | H17-N1-C2-O3 -3°; N1-C2-C4-C5 103°; C10-C11-O12-C13 103°; C11-O12-C13-F14 -171° | 14.52 |
| 5 | H17-N1-C2-O3 -6°; N1-C2-C4-C5 148°; C10-C11-O12-C13 170°; C11-O12-C13-F14 176° | 20.77 |

## NC(=O)CCC[C@H]1CO1

| conformer | shape | relative energy (kJ/mol) |
| --- | --- | --- |
| 1 | H10-N1-C2-O3 -8°; N1-C2-C4-C5 -105°; C2-C4-C5-C6 65°; C4-C5-C6-C7 62°; C5-C6-C7-C8 -150°; hydrogen bond N1-H···O9 2.10 Å | 0.00 |
| 2 | H10-N1-C2-O3 173°; N1-C2-C4-C5 -157°; C2-C4-C5-C6 68°; C4-C5-C6-C7 179°; C5-C6-C7-C8 -141° | 11.18 |
| 3 | H10-N1-C2-O3 171°; N1-C2-C4-C5 -180°; C2-C4-C5-C6 179°; C4-C5-C6-C7 62°; C5-C6-C7-C8 -151° | 12.34 |
| 4 | H10-N1-C2-O3 5°; N1-C2-C4-C5 -155°; C2-C4-C5-C6 69°; C4-C5-C6-C7 -175°; C5-C6-C7-C8 93° | 12.96 |

## N#CCCCCON=O

| conformer | shape | relative energy (kJ/mol) |
| --- | --- | --- |
| 1 | C2-C3-C4-C5 61°; C3-C4-C5-C6 180°; C4-C5-C6-O7 -60°; C5-C6-O7-N8 -97°; C6-O7-N8-O9 177° | 0.00 |
| 2 | C2-C3-C4-C5 -62°; C3-C4-C5-C6 179°; C4-C5-C6-O7 62°; C5-C6-O7-N8 -177°; C6-O7-N8-O9 -180° | 2.10 |
| 3 | C2-C3-C4-C5 60°; C3-C4-C5-C6 178°; C4-C5-C6-O7 59°; C5-C6-O7-N8 96°; C6-O7-N8-O9 -178° | 2.31 |
| 4 | C2-C3-C4-C5 56°; C3-C4-C5-C6 67°; C4-C5-C6-O7 -66°; C5-C6-O7-N8 -94°; C6-O7-N8-O9 178° | 2.69 |
| 5 | C2-C3-C4-C5 -63°; C3-C4-C5-C6 179°; C4-C5-C6-O7 175°; C5-C6-O7-N8 95°; C6-O7-N8-O9 -177° | 3.99 |